**Proton affinities (computed, isolated molecules, 298.15 K, from a machine-learned potential, ±1.9 kJ/mol)**

CCCOCN

ion formed: atom; proton affinity (kJ/mol)
CCCOC[NH3+]: N; 894.7

CCCOCOC(C)=O

CCCOCOC(C)=[OH+]: O; 846.5
CCC[OH+]COC(C)=O: O; 839.3

CCCOCS

CCC[OH+]CS: O; 806.4
CCCOC[SH2+]: S; 793.6

CCCOCS(C)(=O)=O

CCCOCS(C)(=O)=[OH+]: O; 813.4
CCC[OH+]CS(C)(=O)=O: O; 797.4

CCCOCSC

CCCOC[SH+]C: S; 839.8
CCC[OH+]CSC: O; 826.9

CCCOCc1ccccc1

CCC[OH+]Cc1ccccc1: O; 847.4